**Reaction energies (computed, isolated molecules, 298.15 K, machine-learned potential, ±3 kJ/mol)**

reaction: ΔH (kJ/mol)
- C=CCC(=O)OCCC + 1,3-butadiene (C=CC=C) -> CCCOC(=O)CC1CC=CCC1: -169
- C=CCC(=O)OCCC + chlorine (ClCl) -> C=CCC(=O)OCC(C)Cl + hydrogen chloride (Cl): -128
- C=CCC(=O)OCCC + water (O) -> CCCOC(=O)CC(C)O: -66
- C=CCC(=O)OCCC + bromine (BrBr) -> CCCOC(=O)CC(Br)CBr: -126